One bond to hydrogen stretched or pressed, calculated positions (pm) and forces (nN, ±0.014). Atoms in the order of the SMILES, hydrogens last

molecule	bond	relaxed length (pm)	length (pm)	force on H, away from its neighbour (nN)	energy above the relaxed shape (zJ)
C[Si](C)(C)CBC(F)(F)F	C3–H14	109.1	141.9	-7.147	159
FCCC[C@H](F)Br	C5–H14	108.7	130.5	-6.327	85
C#CCC(=O)C[C@H]1CO1	C3–H11	108.7	141.3	-7.245	160
C=CC/C(=C\CC#N)C1CC1	C2–H14	108.4	130.2	-6.536	87
CC/C(C[N+](=O)[O-])=N\C	C9–H19	109.1	141.8	-7.037	157
CC(C)c1ccc(C(=O)O)cc1	O10–H22	96.5	125.4	-9.178	182

C[Si](C)(C)CBC(F)(F)F

C1: at (46.2, 156.7, -201.1); force (0.004, -0.047, 0.002)
Si2: at (-17.2, 69.1, -49.2); force (-0.172, 0.486, -0.157)
C3: at (71.7, 131.1, 102.3); force (-0.690, 5.792, 0.348)
C4: at (-201.1, 94.2, -32.0); force (-0.001, -0.025, -0.024)
C5: at (17.8, -117.4, -76.3); force (0.070, -0.013, 0.031)
B6: at (-23.0, -191.4, 49.0); force (-0.013, -0.028, 0.060)
C7: at (82.7, -220.4, 166.4); force (0.015, -0.034, -0.021)
F8: at (206.5, -172.3, 144.2); force (0.005, 0.012, -0.007)
F9: at (42.6, -167.8, 284.0); force (-0.016, 0.010, 0.020)
F10: at (96.4, -353.2, 185.4); force (-0.014, 0.025, -0.007)
H11: at (-2.4, 119.6, -291.4); force (0.013, -0.003, 0.007)
H12: at (26.9, 263.9, -194.2); force (-0.005, -0.013, 0.025)
H13: at (153.7, 142.7, -212.4); force (-0.005, 0.003, -0.013)
H14: at (56.0, 271.7, 113.4); force (0.803, -7.082, -0.533)
H15: at (178.5, 109.5, 97.2); force (0.047, 0.467, 0.065)
H16: at (33.3, 86.0, 193.7); force (-0.074, 0.437, 0.157)
H17: at (-240.1, 44.9, 57.1); force (-0.010, 0.001, 0.008)
H18: at (-254.7, 54.4, -118.4); force (0.012, -0.009, 0.020)
H19: at (-224.6, 200.5, -24.4); force (0.025, -0.014, 0.012)
H20: at (-43.0, -140.8, -163.8); force (0.001, 0.051, 0.015)
H21: at (124.2, -122.2, -99.8); force (-0.003, -0.013, 0.003)
H22: at (-134.1, -226.4, 72.9); force (0.008, -0.005, -0.009)

FCCC[C@H](F)Br

F1: at (-14.5, -228.9, -114.5); force (0.021, 0.009, 0.016)
C2: at (94.3, -145.6, -90.5); force (0.004, 0.001, -0.067)
C3: at (60.4, -47.2, 18.6); force (0.027, -0.009, 0.037)
C4: at (-56.5, 42.0, -20.2); force (-0.118, -0.185, 0.259)
C5: at (-98.8, 135.5, 89.8); force (-1.250, -2.339, 4.993)
F6: at (-210.8, 203.8, 52.4); force (0.338, -0.285, 0.257)
Br7: at (39.7, 266.1, 130.8); force (-0.129, -0.098, 0.025)
H8: at (178.3, -208.8, -62.4); force (-0.010, 0.008, 0.006)
H9: at (117.2, -94.7, -184.2); force (-0.005, -0.020, 0.007)
H10: at (37.3, -102.3, 110.0); force (-0.021, 0.032, -0.014)
H11: at (149.0, 13.3, 38.6); force (-0.013, -0.009, -0.006)
H12: at (-143.5, -19.5, -43.7); force (0.005, -0.001, -0.010)
H13: at (-32.6, 101.1, -108.7); force (0.007, 0.065, 0.041)
H14: at (-123.4, 75.1, 202.8); force (1.146, 2.829, -5.544)

C#CCC(=O)C[C@H]1CO1

C1: at (93.1, -265.9, 207.2); force (-0.003, 0.034, -0.037)
C2: at (100.2, -205.6, 103.1); force (0.336, 0.107, -0.424)
C3: at (108.9, -128.2, -20.4); force (5.178, -0.994, -2.374)
C4: at (92.1, 20.9, 5.1); force (0.715, -0.056, -0.323)
O5: at (176.7, 100.2, -28.8); force (-0.148, 0.104, 0.086)
C6: at (-37.7, 65.7, 69.0); force (-0.078, -0.068, 0.041)
C7: at (-136.3, 109.2, -36.8); force (0.042, 0.017, -0.069)
C8: at (-95.9, 180.2, -157.8); force (-0.029, -0.040, 0.033)
O9: at (-128.6, 40.3, -162.1); force (-0.002, -0.005, 0.034)
H10: at (87.7, -320.1, 298.2); force (-0.017, -0.028, 0.038)
H11: at (233.6, -148.1, -83.9); force (-6.401, 1.042, 3.230)
H12: at (29.2, -158.4, -88.8); force (0.384, -0.093, -0.208)
H13: at (-16.7, 149.5, 135.5); force (0.029, -0.036, -0.023)
H14: at (-80.8, -15.4, 127.6); force (-0.010, 0.006, -0.001)
H15: at (-237.6, 124.0, -1.5); force (-0.010, -0.001, 0.010)
H16: at (8.7, 202.8, -173.4); force (0.015, 0.008, -0.001)
H17: at (-167.6, 244.4, -207.2); force (0.001, 0.003, -0.009)

C=CC/C(=C\CC#N)C1CC1

C1: at (204.5, -30.1, 190.5); force (0.466, 0.259, -0.022)
C2: at (225.8, 48.8, 85.3); force (4.997, 2.773, -0.345)
C3: at (129.3, 72.0, -28.0); force (0.320, 0.176, -0.120)
C4: at (-7.8, 14.2, -5.2); force (-0.053, -0.045, 0.095)
C5: at (-42.8, -109.9, -40.3); force (0.006, 0.019, -0.006)
C6: at (47.5, -210.0, -107.0); force (0.040, 0.003, 0.026)
C7: at (-5.7, -252.4, -236.8); force (-0.041, -0.030, -0.082)
N8: at (-49.8, -284.8, -338.7); force (0.031, 0.018, 0.053)
C9: at (-102.5, 105.9, 63.7); force (0.010, 0.026, 0.030)
C10: at (-251.1, 91.8, 52.7); force (0.003, 0.062, 0.034)
C11: at (-181.5, 205.0, -18.2); force (0.000, -0.024, 0.012)
H12: at (111.9, -84.7, 202.4); force (-0.041, 0.024, -0.064)
H13: at (279.6, -41.2, 267.4); force (-0.038, -0.020, -0.006)
H14: at (339.0, 112.5, 76.1); force (-5.677, -3.205, 0.463)
H15: at (119.2, 179.7, -43.4); force (-0.012, 0.003, -0.001)
H16: at (173.6, 33.6, -120.2); force (-0.003, 0.013, 0.017)
H17: at (-143.1, -144.7, -18.9); force (0.007, 0.012, -0.008)
H18: at (147.8, -170.5, -121.8); force (-0.011, -0.008, 0.007)
H19: at (57.3, -299.0, -44.6); force (-0.004, 0.003, -0.003)
H20: at (-65.0, 144.3, 157.9); force (-0.009, -0.005, -0.019)
H21: at (-310.3, 115.4, 139.8); force (0.023, -0.015, -0.022)
H22: at (-290.5, 12.5, -8.9); force (-0.020, -0.034, -0.028)
H23: at (-172.8, 197.3, -125.5); force (-0.002, -0.001, -0.013)
H24: at (-193.5, 305.1, 20.3); force (0.002, -0.008, 0.005)

CC/C(C[N+](=O)[O-])=N\C

C1: at (-122.2, 18.5, -137.6); force (-0.023, 0.038, -0.011)
C2: at (-54.3, -82.2, -44.3); force (0.045, -0.053, 0.064)
C3: at (40.6, -15.7, 52.6); force (-0.029, -0.130, -0.204)
C4: at (186.7, -10.3, 14.2); force (-0.011, 0.053, 0.024)
N5: at (201.7, 43.1, -124.6); force (0.015, -0.050, -0.061)
O6: at (211.2, -38.0, -215.7); force (0.000, 0.027, 0.046)
O7: at (199.2, 164.3, -138.2); force (-0.002, 0.030, 0.009)
N8: at (12.9, 33.9, 166.3); force (-0.431, -0.243, 0.522)
C9: at (-123.6, 26.7, 215.6); force (-0.104, -4.624, 3.022)
H10: at (-175.9, 94.3, -80.9); force (0.003, -0.019, -0.012)
H11: at (-49.6, 69.4, -200.7); force (-0.008, 0.003, 0.002)
H12: at (-193.2, -32.5, -202.5); force (0.020, 0.001, 0.010)
H13: at (1.5, -154.6, -103.8); force (-0.006, 0.004, -0.016)
H14: at (-129.4, -137.6, 11.9); force (-0.004, 0.009, 0.027)
H15: at (239.6, 56.7, 80.9); force (-0.004, -0.003, -0.014)
H16: at (230.4, -109.9, 12.5); force (-0.029, 0.013, 0.003)
H17: at (-141.2, 112.2, 280.3); force (0.009, -0.432, 0.322)
H18: at (-199.8, 25.2, 137.7); force (-0.061, -0.446, 0.179)
H19: at (-137.6, -90.2, 294.7); force (0.620, 5.819, -3.909)

CC(C)c1ccc(C(=O)O)cc1

C1: at (-74.1, 283.4, 30.6); force (-0.031, 0.009, -0.017)
C2: at (33.0, 200.3, -39.9); force (0.019, 0.038, 0.024)
C3: at (28.2, 222.7, -190.9); force (-0.026, -0.034, -0.014)
C4: at (20.2, 53.8, -5.6); force (-0.015, -0.059, 0.008)
C5: at (-95.2, -18.1, -38.3); force (0.016, 0.004, 0.001)
C6: at (-106.7, -152.5, -6.5); force (0.002, 0.011, -0.007)
C7: at (-2.2, -217.9, 58.8); force (0.107, 0.080, 0.048)
C8: at (-18.9, -361.5, 90.8); force (0.215, -1.048, 0.370)
O9: at (-116.4, -427.2, 64.2); force (-0.318, 0.046, -0.150)
O10: at (88.0, -414.1, 154.4); force (-1.625, -7.967, 1.479)
C11: at (113.3, -147.6, 92.0); force (-0.016, -0.021, -0.010)
C12: at (123.7, -13.0, 59.7); force (0.005, 0.056, -0.014)
H13: at (-59.8, 389.4, 10.0); force (0.006, -0.012, -0.006)
H14: at (-173.6, 255.7, -4.2); force (0.009, 0.000, 0.009)
H15: at (-70.9, 268.4, 138.4); force (0.007, 0.001, 0.004)
H16: at (130.7, 233.2, -3.8); force (0.004, -0.001, -0.002)
H17: at (-68.9, 193.6, -231.2); force (0.007, -0.006, -0.004)
H18: at (104.6, 164.2, -241.9); force (0.000, 0.010, 0.007)
H19: at (43.9, 327.9, -214.3); force (0.003, 0.027, -0.004)
H20: at (-177.0, 31.4, -89.1); force (0.016, -0.004, 0.014)
H21: at (-195.6, -208.4, -31.5); force (-0.006, -0.017, -0.003)
H22: at (59.3, -534.5, 174.7); force (1.605, 8.885, -1.739)
H23: at (194.2, -198.3, 142.6); force (0.008, 0.005, 0.005)
H24: at (213.6, 41.4, 85.6); force (0.003, -0.002, 0.003)